**Conformers (calculated, gas phase, atoms numbered as in the SMILES, hydrogens last, ±0.4 kJ/mol)**

**O=C(CCl)C1CCC1**

conformer: shape, ΔE (kJ/mol)
1: O1-C2-C3-Cl4 -153°; O1-C2-C5-C6 -8°, 0.00
2: O1-C2-C3-Cl4 -144°; O1-C2-C5-C6 -18°, 0.21
3: O1-C2-C3-Cl4 -167°; O1-C2-C5-C6 -5°, 1.71
4: O1-C2-C3-Cl4 0°; O1-C2-C5-C6 50°, 5.26
5: O1-C2-C3-Cl4 -117°; O1-C2-C5-C6 -57°, 6.46

**O=C(CCl)c1ccc(C(F)(F)F)cc1**

1: O1-C2-C3-Cl4 112°; O1-C2-C5-C6 176°; C7-C8-C9-F10 87°, 0.00
2: O1-C2-C3-Cl4 1°; O1-C2-C5-C6 0°; C7-C8-C9-F10 91°, 4.02

**O=C(CCl)c1cccs1**

1: O1-C2-C3-Cl4 112°; O1-C2-C5-C6 178°, 0.00
2: O1-C2-C3-Cl4 1°; O1-C2-C5-C6 -180°, 3.54
3: O1-C2-C3-Cl4 109°; O1-C2-C5-C6 -3°, 4.35